# Calculated bond dissociation enthalpy by substituent (isolated molecules, 298.15 K, from a machine-learned potential, ±0.6 kcal/mol)

substituent: molecule, product, bond dissociation enthalpy (kcal/mol)
dimethylamino: CN(C)c1cccc(CC[N+](=O)[O-])c1, CN(C)c1c[c]cc(CC[N+](=O)[O-])c1 + [H], 112.2
tert-butyl: CC(C)(C)c1cccc(CC[N+](=O)[O-])c1, CC(C)(C)c1c[c]cc(CC[N+](=O)[O-])c1 + [H], 112.3
isopropyl: CC(C)c1cccc(CC[N+](=O)[O-])c1, CC(C)c1c[c]cc(CC[N+](=O)[O-])c1 + [H], 112.5
amino: Nc1cccc(CC[N+](=O)[O-])c1, Nc1c[c]cc(CC[N+](=O)[O-])c1 + [H], 112.6
ethyl: CCc1cccc(CC[N+](=O)[O-])c1, CCc1c[c]cc(CC[N+](=O)[O-])c1 + [H], 112.6
cyclopropyl: O=[N+]([O-])CCc1cccc(C2CC2)c1, O=[N+]([O-])CCc1c[c]cc(C2CC2)c1 + [H], 112.6
aminomethyl: NCc1cccc(CC[N+](=O)[O-])c1, NCc1c[c]cc(CC[N+](=O)[O-])c1 + [H], 112.6
methyl: Cc1cccc(CC[N+](=O)[O-])c1, Cc1c[c]cc(CC[N+](=O)[O-])c1 + [H], 112.6
benzyl: O=[N+]([O-])CCc1cccc(Cc2ccccc2)c1, O=[N+]([O-])CCc1c[c]cc(Cc2ccccc2)c1 + [H], 112.6
methylthio: CSc1cccc(CC[N+](=O)[O-])c1, CSc1c[c]cc(CC[N+](=O)[O-])c1 + [H], 112.7
phenyl: O=[N+]([O-])CCc1cccc(-c2ccccc2)c1, O=[N+]([O-])CCc1c[c]cc(-c2ccccc2)c1 + [H], 112.7
methoxy: COc1cccc(CC[N+](=O)[O-])c1, COc1c[c]cc(CC[N+](=O)[O-])c1 + [H], 112.7
H: O=[N+]([O-])CCc1ccccc1, O=[N+]([O-])CCc1c[c]ccc1 + [H], 112.8
hydroxymethyl: O=[N+]([O-])CCc1cccc(CO)c1, O=[N+]([O-])CCc1c[c]cc(CO)c1 + [H], 112.8
vinyl: C=Cc1cccc(CC[N+](=O)[O-])c1, C=Cc1c[c]cc(CC[N+](=O)[O-])c1 + [H], 112.8
hydroxy: O=[N+]([O-])CCc1cccc(O)c1, O=[N+]([O-])CCc1c[c]cc(O)c1 + [H], 112.8
mercapto: O=[N+]([O-])CCc1cccc(S)c1, O=[N+]([O-])CCc1c[c]cc(S)c1 + [H], 112.8
acetamido: CC(=O)Nc1cccc(CC[N+](=O)[O-])c1, CC(=O)Nc1c[c]cc(CC[N+](=O)[O-])c1 + [H], 112.8
acetyl: CC(=O)c1cccc(CC[N+](=O)[O-])c1, CC(=O)c1c[c]cc(CC[N+](=O)[O-])c1 + [H], 112.9
carbamoyl: NC(=O)c1cccc(CC[N+](=O)[O-])c1, NC(=O)c1c[c]cc(CC[N+](=O)[O-])c1 + [H], 113.0
bromo: O=[N+]([O-])CCc1cccc(Br)c1, O=[N+]([O-])CCc1c[c]cc(Br)c1 + [H], 113.0
chloro: O=[N+]([O-])CCc1cccc(Cl)c1, O=[N+]([O-])CCc1c[c]cc(Cl)c1 + [H], 113.1
ethynyl: C#Cc1cccc(CC[N+](=O)[O-])c1, C#Cc1c[c]cc(CC[N+](=O)[O-])c1 + [H], 113.1
acetoxy: CC(=O)Oc1cccc(CC[N+](=O)[O-])c1, CC(=O)Oc1c[c]cc(CC[N+](=O)[O-])c1 + [H], 113.1
methoxycarbonyl: COC(=O)c1cccc(CC[N+](=O)[O-])c1, COC(=O)c1c[c]cc(CC[N+](=O)[O-])c1 + [H], 113.2
fluoro: O=[N+]([O-])CCc1cccc(F)c1, O=[N+]([O-])CCc1c[c]cc(F)c1 + [H], 113.3
methylsulfonyl: CS(=O)(=O)c1cccc(CC[N+](=O)[O-])c1, CS(=O)(=O)c1c[c]cc(CC[N+](=O)[O-])c1 + [H], 113.3
carboxy: O=C(O)c1cccc(CC[N+](=O)[O-])c1, O=C(O)c1c[c]cc(CC[N+](=O)[O-])c1 + [H], 113.3
formyl: O=Cc1cccc(CC[N+](=O)[O-])c1, O=Cc1c[c]cc(CC[N+](=O)[O-])c1 + [H], 113.3
trifluoromethyl: O=[N+]([O-])CCc1cccc(C(F)(F)F)c1, O=[N+]([O-])CCc1c[c]cc(C(F)(F)F)c1 + [H], 113.5
cyano: N#Cc1cccc(CC[N+](=O)[O-])c1, N#Cc1c[c]cc(CC[N+](=O)[O-])c1 + [H], 113.6
nitro: O=[N+]([O-])CCc1cccc([N+](=O)[O-])c1, O=[N+]([O-])CCc1c[c]cc([N+](=O)[O-])c1 + [H], 113.7

carbamoyl: CC(=O)Nc1ccc(C(N)=O)cc1, CC(=O)Nc1c[c]c(C(N)=O)cc1 + [H], 110.6
dimethylamino: CC(=O)Nc1ccc(N(C)C)cc1, CC(=O)Nc1c[c]c(N(C)C)cc1 + [H], 111.1
silyl: CC(=O)Nc1ccc([SiH3])cc1, CC(=O)Nc1c[c]c([SiH3])cc1 + [H], 111.2
tert-butyl: CC(=O)Nc1ccc(C(C)(C)C)cc1, CC(=O)Nc1c[c]c(C(C)(C)C)cc1 + [H], 111.4
methylthio: CSc1ccc(NC(C)=O)cc1, CSc1[c]cc(NC(C)=O)cc1 + [H], 111.4
cyclopropyl: CC(=O)Nc1ccc(C2CC2)cc1, CC(=O)Nc1c[c]c(C2CC2)cc1 + [H], 112.0
isopropyl: CC(=O)Nc1ccc(C(C)C)cc1, CC(=O)Nc1c[c]c(C(C)C)cc1 + [H], 112.1
vinyl: C=Cc1ccc(NC(C)=O)cc1, C=Cc1[c]cc(NC(C)=O)cc1 + [H], 112.3
phenyl: CC(=O)Nc1ccc(-c2ccccc2)cc1, CC(=O)Nc1c[c]c(-c2ccccc2)cc1 + [H], 112.4
ethyl: CCc1ccc(NC(C)=O)cc1, CCc1[c]cc(NC(C)=O)cc1 + [H], 112.4
methyl: CC(=O)Nc1ccc(C)cc1, CC(=O)Nc1c[c]c(C)cc1 + [H], 112.4
aminomethyl: CC(=O)Nc1ccc(CN)cc1, CC(=O)Nc1c[c]c(CN)cc1 + [H], 112.4
benzyl: CC(=O)Nc1ccc(Cc2ccccc2)cc1, CC(=O)Nc1c[c]c(Cc2ccccc2)cc1 + [H], 112.5
methoxy: COc1ccc(NC(C)=O)cc1, COc1[c]cc(NC(C)=O)cc1 + [H], 112.5
acetyl: CC(=O)Nc1ccc(C(C)=O)cc1, CC(=O)Nc1c[c]c(C(C)=O)cc1 + [H], 112.5
H: CC(=O)Nc1ccccc1 (acetamidobenzene), CC(=O)Nc1c[c]ccc1 + [H], 112.6
mercapto: CC(=O)Nc1ccc(S)cc1, CC(=O)Nc1c[c]c(S)cc1 + [H], 112.7
hydroxymethyl: CC(=O)Nc1ccc(CO)cc1, CC(=O)Nc1c[c]c(CO)cc1 + [H], 112.7
acetamido: CC(=O)Nc1ccc(NC(C)=O)cc1, CC(=O)Nc1[c]cc(NC(C)=O)cc1 + [H], 112.8
amino: CC(=O)Nc1ccc(N)cc1, CC(=O)Nc1c[c]c(N)cc1 + [H], 113.1
hydroxy: CC(=O)Nc1ccc(O)cc1, CC(=O)Nc1c[c]c(O)cc1 + [H], 113.2
formyl: CC(=O)Nc1ccc(C=O)cc1, CC(=O)Nc1c[c]c(C=O)cc1 + [H], 113.2
phosphono: CC(=O)Nc1ccc(P(=O)(O)O)cc1, CC(=O)Nc1c[c]c(P(=O)(O)O)cc1 + [H], 113.4
azidocarbonyl: CC(=O)Nc1ccc(C(=O)N=[N+]=[N-])cc1, CC(=O)Nc1c[c]c(C(=O)N=[N+]=[N-])cc1 + [H], 113.5
methoxycarbonyl: COC(=O)c1ccc(NC(C)=O)cc1, COC(=O)c1[c]cc(NC(C)=O)cc1 + [H], 113.6
carboxy: CC(=O)Nc1ccc(C(=O)O)cc1, CC(=O)Nc1c[c]c(C(=O)O)cc1 + [H], 113.7
acetoxy: CC(=O)Nc1ccc(OC(C)=O)cc1, CC(=O)Nc1c[c]c(OC(C)=O)cc1 + [H], 113.8
peroxycarboxy: CC(=O)Nc1ccc(C(=O)OO)cc1, CC(=O)Nc1c[c]c(C(=O)OO)cc1 + [H], 113.8
ethynyl: C#Cc1ccc(NC(C)=O)cc1, C#Cc1[c]cc(NC(C)=O)cc1 + [H], 113.9
bromo: CC(=O)Nc1ccc(Br)cc1, CC(=O)Nc1c[c]c(Br)cc1 + [H], 113.9
trifluoromethyl: CC(=O)Nc1ccc(C(F)(F)F)cc1, CC(=O)Nc1c[c]c(C(F)(F)F)cc1 + [H], 114.0
methylsulfonyl: CC(=O)Nc1ccc(S(C)(=O)=O)cc1, CC(=O)Nc1c[c]c(S(C)(=O)=O)cc1 + [H], 114.3
chloro: CC(=O)Nc1ccc(Cl)cc1, CC(=O)Nc1c[c]c(Cl)cc1 + [H], 114.3
cyano: CC(=O)Nc1ccc(C#N)cc1, CC(=O)Nc1c[c]c(C#N)cc1 + [H], 114.4
methylsulfonyloxy: CC(=O)Nc1ccc(OS(C)(=O)=O)cc1, CC(=O)Nc1c[c]c(OS(C)(=O)=O)cc1 + [H], 114.5
dimethoxyphosphoryloxy: COP(=O)(OC)Oc1ccc(NC(C)=O)cc1, COP(=O)(OC)Oc1[c]cc(NC(C)=O)cc1 + [H], 114.8
fluoro: CC(=O)Nc1ccc(F)cc1, CC(=O)Nc1c[c]c(F)cc1 + [H], 115.0
nitro: CC(=O)Nc1ccc([N+](=O)[O-])cc1, CC(=O)Nc1c[c]c([N+](=O)[O-])cc1 + [H], 115.4

tert-butyl: CC(C)(C)CNc1cccc(CO)c1, CC(C)(C)C[NH] + OCc1c[c]ccc1, 99.6
hydroxymethyl: OCCNc1cccc(CO)c1, [NH]CCO + OCc1c[c]ccc1, 100.0
amino: NCNc1cccc(CO)c1, [NH]CN + OCc1c[c]ccc1, 100.2
carbamoyl: NC(=O)CNc1cccc(CO)c1, [NH]CC(N)=O + OCc1c[c]ccc1, 100.2
isopropyl: CC(C)CNc1cccc(CO)c1, CC(C)C[NH] + OCc1c[c]ccc1, 100.4
methylthio: CSCNc1cccc(CO)c1, CSC[NH] + OCc1c[c]ccc1, 100.5
ethyl: CCCNc1cccc(CO)c1, CCC[NH] + OCc1c[c]ccc1, 100.5
methyl: CCNc1cccc(CO)c1, CC[NH] + OCc1c[c]ccc1, 100.6
H: CNc1cccc(CO)c1, C[NH] + OCc1c[c]ccc1, 100.7
vinyl: C=CCNc1cccc(CO)c1, C=CC[NH] + OCc1c[c]ccc1, 100.7
ethynyl: C#CCNc1cccc(CO)c1, C#CC[NH] + OCc1c[c]ccc1, 100.9
cyano: N#CCNc1cccc(CO)c1, N#CC[NH] + OCc1c[c]ccc1, 100.9
cyclopropyl: OCc1cccc(NCC2CC2)c1, OCc1c[c]ccc1 + [NH]CC1CC1, 101.0
mercapto: OCc1cccc(NCS)c1, OCc1c[c]ccc1 + [NH]CS, 101.0
trifluoromethyl: OCc1cccc(NCC(F)(F)F)c1, OCc1c[c]ccc1 + [NH]CC(F)(F)F, 101.1
carboxy: O=C(O)CNc1cccc(CO)c1, [NH]CC(=O)O + OCc1c[c]ccc1, 101.1
dimethylamino: CN(C)CNc1cccc(CO)c1, CN(C)C[NH] + OCc1c[c]ccc1, 101.1
methoxycarbonyl: COC(=O)CNc1cccc(CO)c1, COC(=O)C[NH] + OCc1c[c]ccc1, 101.2
phenyl: OCc1cccc(NCc2ccccc2)c1, OCc1c[c]ccc1 + [NH]Cc1ccccc1, 101.3
hydroxy: OCNc1cccc(CO)c1, [NH]CO + OCc1c[c]ccc1, 101.3
acetyl: CC(=O)CNc1cccc(CO)c1, CC(=O)C[NH] + OCc1c[c]ccc1, 101.3
aminomethyl: NCCNc1cccc(CO)c1, [NH]CCN + OCc1c[c]ccc1, 101.5
formyl: O=CCNc1cccc(CO)c1, [NH]CC=O + OCc1c[c]ccc1, 101.6
methoxy: COCNc1cccc(CO)c1, COC[NH] + OCc1c[c]ccc1, 101.9
methylsulfonyl: CS(=O)(=O)CNc1cccc(CO)c1, CS(=O)(=O)C[NH] + OCc1c[c]ccc1, 101.9
fluoro: OCc1cccc(NCF)c1, OCc1c[c]ccc1 + [NH]CF, 102.0
nitro: O=[N+]([O-])CNc1cccc(CO)c1, [NH]C[N+](=O)[O-] + OCc1c[c]ccc1, 102.0
benzyl: OCc1cccc(NCCc2ccccc2)c1, OCc1c[c]ccc1 + [NH]CCc1ccccc1, 102.2
acetamido: CC(=O)NCNc1cccc(CO)c1, CC(=O)NC[NH] + OCc1c[c]ccc1, 102.8
chloro: OCc1cccc(NCCl)c1, OCc1c[c]ccc1 + [NH]CCl, 102.9
bromo: OCc1cccc(NCBr)c1, OCc1c[c]ccc1 + [NH]CBr, 103.8
acetoxy: CC(=O)OCNc1cccc(CO)c1, CC(=O)OC[NH] + OCc1c[c]ccc1, 104.4